Isomers of C12H13FS, computed (isolated molecules, 298.15 K, ±0.01 eV):

isomer,enthalpy above the lowest of these (eV)
C=C[C@H](CF)S/C=C\c1ccccc1,0.054
C=C[C@H](CF)S/C=C/c1ccccc1,0.000